## Computed proton affinities (gas phase, 298.15 K, machine-learned potential, ±0.6 kcal/mol)

### C=C=CN

| ion formed | atom | proton affinity (kcal/mol) |
| --- | --- | --- |
| C=C=C[NH3+] | N | 209.7 |

### CC(=O)NCC(=N)c1ccc([N+](=O)[O-])cc1

| ion formed | atom | proton affinity (kcal/mol) |
| --- | --- | --- |
| CC(=O)NCC(=[NH2+])c1ccc([N+](=O)[O-])cc1 | N | 225.2 |
| CC(=[OH+])NCC(=N)c1ccc([N+](=O)[O-])cc1 | O | 216.9 |

### CC(C)(C)CN=CCCc1ccccc1

| ion formed | atom | proton affinity (kcal/mol) |
| --- | --- | --- |
| CC(C)(C)C[NH+]=CCCc1ccccc1 | N | 232.7 |

### NCc1cccc(C(=O)NCS)c1

| ion formed | atom | proton affinity (kcal/mol) |
| --- | --- | --- |
| [NH3+]Cc1cccc(C(=O)NCS)c1 | N | 218.8 |
| NCc1cccc(C(=[OH+])NCS)c1 | O | 217.2 |